Heats of reaction (computed, isolated molecules, 298.15 K, ±2 kJ/mol)

{"reaction": "O=C(O)CCC(F)F → CCC(F)F + O=C=O (carbon dioxide)", "type": "loss of carbon dioxide", "delta_h_kj_per_mol": -29.6}
{"reaction": "CC(O)C[N+](=O)[O-] → CC(=O)C[N+](=O)[O-] + [H][H] (hydrogen)", "type": "loss of hydrogen from the alcohol", "delta_h_kj_per_mol": 79.6}
{"reaction": "C=CC1CCN(O)CC1 + Cl (hydrogen chloride) → ON1CCC(CCCl)CC1", "type": "addition of hydrogen chloride to the C=C bond", "delta_h_kj_per_mol": -62.1}
{"reaction": "CNc1cnncc1O + ClCl (chlorine) → CNc1cnnc(Cl)c1O + Cl (hydrogen chloride)", "type": "chlorination of the aromatic ring", "delta_h_kj_per_mol": -133.3}